## Conformers of F[C@@H]1C[C@@H]2C[C@@H](SC3CCCC3)[C@H](Br)[C@H]2C1, computed (gas phase, atoms numbered as in the SMILES, hydrogens last, from a machine-learned potential, ±0.1 kcal/mol)

conformer	shape	ΔE (kcal/mol)
1	C5-C6-S7-C8 -179°; C6-S7-C8-C9 -175°	0.00
2	C5-C6-S7-C8 179°; C6-S7-C8-C9 68°	0.23
3	C5-C6-S7-C8 -179°; C6-S7-C8-C9 -88°	0.94
4	C5-C6-S7-C8 -78°; C6-S7-C8-C9 173°	0.99
5	C5-C6-S7-C8 -74°; C6-S7-C8-C9 -66°	1.08